Bond strengths, calculated (isolated molecules, 298.15 K, ±0.5 kcal/mol)

N#Cc1ccc(Cc2ccccc2)[nH]1

| bond | radicals formed | bond dissociation enthalpy (kcal/mol) |
| --- | --- | --- |
| C-H | N#Cc1ccc([CH]c2ccccc2)[nH]1 + [H] (hydrogen atom) | 80.6 |
| C-C | [CH2]c1ccc(C#N)[nH]1 + [c]1ccccc1 (phenyl radical) | 88.9 |
| N-H | N#CC1=CC=C(Cc2ccccc2)[N]1 + [H] (hydrogen atom) | 93.5 |
| C-C | N#Cc1cc[c][nH]1 + [CH2]c1ccccc1 (benzyl radical) | 100.1 |
| C-H | N#Cc1ccc(Cc2[c]cccc2)[nH]1 + [H] (hydrogen atom) | 112.7 |
| C-H | N#Cc1ccc(Cc2c[c]ccc2)[nH]1 + [H] (hydrogen atom) | 112.8 |
| C-H | N#Cc1ccc(Cc2cc[c]cc2)[nH]1 + [H] (hydrogen atom) | 113.1 |
| C-H | N#Cc1c[c]c(Cc2ccccc2)[nH]1 + [H] (hydrogen atom) | 120.0 |
| C-H | N#Cc1[c]cc(Cc2ccccc2)[nH]1 + [H] (hydrogen atom) | 120.2 |
| C-C | [C]#N + [c]1ccc(Cc2ccccc2)[nH]1 | 142.1 |

N#Cc1ccc(N)[nH]1

| bond | radicals formed | bond dissociation enthalpy (kcal/mol) |
| --- | --- | --- |
| N-H | N#CC1=CC=C(N)[N]1 + [H] (hydrogen atom) | 79.2 |
| N-H | N#Cc1ccc([NH])[nH]1 + [H] (hydrogen atom) | 80.4 |
| C-N | N#Cc1cc[c][nH]1 + [NH2] (amino radical) | 109.8 |
| C-H | N#Cc1[c]cc(N)[nH]1 + [H] (hydrogen atom) | 120.2 |
| C-H | N#Cc1c[c]c(N)[nH]1 + [H] (hydrogen atom) | 120.4 |
| C-C | [C]#N + Nc1cc[c][nH]1 | 142.1 |

N#Cc1ccc(O)[nH]1

| bond | radicals formed | bond dissociation enthalpy (kcal/mol) |
| --- | --- | --- |
| O-H | N#Cc1ccc([O])[nH]1 + [H] (hydrogen atom) | 70.8 |
| N-H | N#CC1=CC=C(O)[N]1 + [H] (hydrogen atom) | 82.1 |
| C-O | N#Cc1cc[c][nH]1 + [OH] (hydroxyl radical) | 116.7 |
| C-H | N#Cc1[c]cc(O)[nH]1 + [H] (hydrogen atom) | 120.4 |
| C-H | N#Cc1c[c]c(O)[nH]1 + [H] (hydrogen atom) | 120.9 |
| C-C | [C]#N + Oc1cc[c][nH]1 | 142.7 |